Isomers (computed, gas phase, 298.15 K, ±0.3 kcal/mol):

C17H18N4O2S:

isomer                                     enthalpy above the lowest of these (kcal/mol)
C=Cc1cc(SC)ccc1N(/C=N/O)C(=O)c1nccc(CC)n1  0.0
C=Cc1cc(SC)ccc1N(/C=N\O)C(=O)c1nccc(CC)n1  2.8

C17H30N3O2PS:

isomer                                                       enthalpy above the lowest of these (kcal/mol)
CP(C)[C@@]1(C(N)=O)S[C@H]2CCNC[C@@H]2[C@@H]1C(=O)NC1CCCCC1   2.9
CP(C)[C@@]1(C(N)=O)S[C@@H]2CCNC[C@@H]2[C@@H]1C(=O)NC1CCCCC1  6.7
CP(C)[C@@]1(C(N)=O)S[C@@H]2CCNC[C@H]2[C@@H]1C(=O)NC1CCCCC1   9.6
CP(C)[C@@]1(C(N)=O)S[C@@H]2CCNC[C@@H]2[C@H]1C(=O)NC1CCCCC1   0.0

C6H5N3O3:

isomer                        enthalpy above the lowest of these (kcal/mol)
CC(=O)c1nccc([N+](=O)[O-])n1  34.3
CC(=O)c1nnncc1C(=O)O          0.2
COC(=O)c1cnnc(C=O)n1          2.0
CC(=O)OC(=O)c1ccnnn1          0.0

C3H6N2OS:

isomer                  enthalpy above the lowest of these (kcal/mol)
C[S@@](=O)CC=[N+]=[N-]  66.4
N=C(S)CC(N)=O           0.0
NCC(=S)C(N)=O           9.9
NC(=O)[C@@H]1C[N@@]1S   33.2